Computed vibrations (gas phase, harmonic)

C=CCCC#CC(=O)O, C7H8O2

Frequencies (harmonic, cm-1): 6, 45, 79, 107, 136, 194, 304, 358, 398, 461, 530, 592, 601, 670, 719, 767, 826, 899, 941, 995, 1018, 1037, 1084, 1144, 1206, 1217, 1270, 1322, 1352, 1366, 1389, 1462, 1477, 1491, 1695, 1791, 2309, 3040, 3050, 3091, 3098, 3142, 3158, 3237, 3766
Zero-point energy: 351.9 kJ/mol
Entropy at 298.15 K (vibrations below 60 cm^-1 counted as 60): 414.8 J/(mol K)
Rotational constants (GHz): 3.658, 0.644, 0.565

C=C/C=C(/C(N)=O)C(=O)COC, C8H11NO3

Frequencies (harmonic, cm-1): 43, 54, 68, 98, 129, 157, 167, 210, 218, 252, 332, 371, 386, 397, 415, 454, 511, 560, 596, 639, 675, 698, 750, 779, 948, 952, 972, 977, 980, 1012, 1047, 1130, 1157, 1183, 1193, 1232, 1250, 1312, 1335, 1360, 1370, 1390, 1457, 1472, 1489, 1504, 1511, 1611, 1622, 1672, 1714, 1754, 3006, 3021, 3068, 3087, 3151, 3153, 3156, 3218, 3250, 3562, 3712
Zero-point energy: 484.2 kJ/mol
Entropy at 298.15 K (vibrations below 60 cm^-1 counted as 60): 472.3 J/(mol K)
Rotational constants (GHz): 1.004, 0.801, 0.588

C=C/C=C(\C(N)=O)C(=O)COC, C8H11NO3

Frequencies (harmonic, cm-1): 41, 53, 60, 102, 126, 138, 179, 201, 238, 282, 309, 365, 393, 413, 426, 464, 485, 564, 583, 639, 684, 717, 779, 797, 934, 957, 967, 977, 980, 1037, 1040, 1141, 1155, 1185, 1205, 1229, 1287, 1313, 1325, 1335, 1374, 1410, 1461, 1477, 1492, 1504, 1511, 1609, 1617, 1668, 1706, 1744, 3005, 3028, 3066, 3092, 3145, 3153, 3183, 3228, 3248, 3538, 3703
Zero-point energy: 484.9 kJ/mol
Entropy at 298.15 K (vibrations below 60 cm^-1 counted as 60): 472.8 J/(mol K)
Rotational constants (GHz): 0.978, 0.813, 0.531

C[C@]1(S(C)(=O)=O)SC[C@H](N[C@H](O)c2ccccc2)[C@H]1C#N, C14H18N2O3S2

Frequencies (harmonic, cm-1): 25, 27, 40, 54, 67, 91, 109, 127, 138, 159, 187, 203, 212, 232, 238, 246, 269, 288, 298, 309, 323, 346, 368, 382, 410, 428, 446, 474, 484, 499, 538, 546, 563, 601, 618, 627, 676, 684, 714, 743, 776, 787, 794, 857, 864, 872, 936, 949, 971, 978, 984, 994, 998, 1012, 1018, 1031, 1049, 1051, 1089, 1103, 1108, 1130, 1168, 1172, 1175, 1196, 1202, 1203, 1226, 1255, 1262, 1303, 1325, 1341, 1352, 1356, 1367, 1376, 1387, 1402, 1413, 1429, 1463, 1469, 1490, 1494, 1498, 1506, 1532, 1539, 1636, 1656, 2287, 3031, 3041, 3066, 3073, 3077, 3114, 3122, 3140, 3141, 3166, 3175, 3180, 3190, 3194, 3200, 3210, 3550, 3816
Zero-point energy: 814.1 kJ/mol
Entropy at 298.15 K (vibrations below 60 cm^-1 counted as 60): 626.1 J/(mol K)
Rotational constants (GHz): 0.652, 0.135, 0.126

C[C@]1(S(C)(=O)=O)SC[C@H](N[C@H](O)c2ccccc2)[C@@H]1C#N, C14H18N2O3S2

Frequencies (harmonic, cm-1): 19, 37, 48, 55, 81, 92, 110, 142, 154, 172, 206, 213, 236, 242, 261, 272, 280, 292, 312, 330, 352, 353, 386, 406, 411, 428, 435, 451, 481, 511, 520, 553, 570, 626, 648, 674, 700, 718, 737, 745, 761, 782, 797, 845, 870, 875, 909, 948, 963, 969, 973, 999, 1012, 1017, 1018, 1033, 1052, 1062, 1082, 1104, 1108, 1130, 1155, 1174, 1175, 1176, 1192, 1195, 1208, 1236, 1244, 1252, 1314, 1333, 1344, 1351, 1356, 1368, 1379, 1393, 1415, 1424, 1461, 1471, 1483, 1490, 1493, 1508, 1524, 1542, 1633, 1655, 2285, 3037, 3052, 3054, 3056, 3092, 3121, 3137, 3139, 3152, 3156, 3180, 3181, 3188, 3197, 3207, 3222, 3520, 3825
Zero-point energy: 815.4 kJ/mol
Entropy at 298.15 K (vibrations below 60 cm^-1 counted as 60): 613.3 J/(mol K)
Rotational constants (GHz): 0.384, 0.237, 0.193